## Computed reaction energies (gas phase, 298.15 K, machine-learned potential, ±3 kJ/mol)

reaction: type, ΔH (kJ/mol), ΔG (kJ/mol)
- CCc1ccc(N(C)C)s1 + O[N+](=O)[O-] → CCc1sc(N(C)C)cc1[N+](=O)[O-] + O: nitration of the aromatic ring with nitric acid, -129.7, -122.0
- CCc1ccc(NC(C)=O)s1 + ClCl → CC(=O)Nc1ccc(C(C)Cl)s1 + Cl: chlorination of a saturated carbon, -126.0, -122.1